# Calculated geometry and vibrations (gas phase, Å, at the energy minimum)

## CC(=O)O[C@@H]1CCN(C(C)=O)C1, C8H13NO3

Frequencies (harmonic, cm-1): 28, 50, 77, 85, 104, 135, 160, 190, 214, 228, 320, 369, 417, 452, 542, 595, 611, 623, 646, 710, 820, 876, 895, 926, 939, 973, 1007, 1015, 1049, 1057, 1074, 1075, 1104, 1134, 1200, 1226, 1252, 1268, 1282, 1320, 1334, 1370, 1382, 1391, 1396, 1417, 1463, 1480, 1484, 1487, 1488, 1496, 1518, 1532, 1726, 1798, 3026, 3048, 3056, 3067, 3071, 3117, 3118, 3119, 3128, 3141, 3142, 3172, 3183
Zero-point energy: 551.5 kJ/mol
Entropy at 298.15 K (vibrations below 60 cm^-1 counted as 60): 470.0 J/(mol K)
Rotational constants (GHz): 1.596, 0.561, 0.506

25
C8H13NO3
H -1.9393 -1.4513 3.4554
O -1.9733 0.9284 2.6596
C -1.0190 1.2446 -1.4036
H 3.4775 0.5653 0.1864
N -1.2202 0.1983 0.6702
H 0.0813 -1.4228 0.2282
C -1.4777 -1.4114 2.4752
H -0.4318 -1.7067 2.5610
C -0.1226 0.0195 -1.3808
H -1.4718 -1.4722 -0.6143
C 2.1896 -0.4097 -1.1948
H 4.2903 -0.5564 -0.9350
C -1.5838 0.0040 1.9615
O 1.1974 0.4922 -1.0533
H -1.9527 0.9845 -1.9022
O 2.0072 -1.5419 -1.5624
C -1.2690 1.5301 0.0740
C -0.6873 -0.8104 -0.2367
H -0.4920 2.1654 0.5010
H -0.5589 2.0754 -1.9314
H -2.2307 1.9966 0.2724
H -0.0782 -0.5338 -2.3143
H 3.7202 1.0377 -1.4878
H -1.9683 -2.1177 1.8067
C 3.5133 0.1924 -0.8350

## CC(=O)O[C@@H]1CCN(C(C)C)C1, C9H17NO2

Frequencies (harmonic, cm-1): 26, 44, 64, 74, 127, 139, 193, 201, 246, 254, 312, 332, 376, 403, 450, 462, 503, 576, 609, 647, 687, 810, 872, 898, 925, 929, 932, 964, 974, 1011, 1020, 1053, 1070, 1073, 1100, 1125, 1137, 1187, 1211, 1222, 1227, 1252, 1271, 1289, 1323, 1334, 1358, 1366, 1374, 1386, 1406, 1410, 1419, 1421, 1480, 1481, 1488, 1491, 1499, 1503, 1508, 1523, 1524, 1794, 2894, 2926, 2949, 3039, 3042, 3066, 3076, 3112, 3113, 3115, 3121, 3125, 3128, 3131, 3137, 3140, 3181
Zero-point energy: 673.9 kJ/mol
Entropy at 298.15 K (vibrations below 60 cm^-1 counted as 60): 476.7 J/(mol K)
Rotational constants (GHz): 1.830, 0.490, 0.435

29
C9H17NO2
H -1.4480 2.3561 2.2602
H 0.7968 0.1487 -4.2055
H 1.0363 0.1182 -0.4944
H -0.0164 2.7611 3.1972
H 2.1160 1.6895 2.8604
H 1.6056 -1.3620 -4.6838
C 0.7172 -1.4046 -2.7570
C 0.7436 -0.9381 -4.1819
H 0.5882 1.9562 0.9108
N -0.3209 0.0797 1.1447
C 0.4969 -0.6034 0.1384
C -1.8698 -0.9270 -0.2538
H -2.3518 0.6600 1.1677
H -2.5745 -0.8370 -1.0767
H -0.8634 1.2378 3.4998
H -0.3433 -2.4455 -0.6990
H -0.1730 -1.2348 -4.6863
C 0.3467 1.2427 1.7202
H -1.4537 1.2012 -0.2670
C 1.6450 0.8249 2.3947
C -0.4969 -1.3711 -0.7427
H 1.4383 0.0838 3.1674
C -1.5751 0.3809 0.4605
O 1.5635 -2.0788 -2.2263
H -2.2508 -1.6517 0.4637
O -0.3856 -0.9674 -2.1249
H 2.3555 0.3987 1.6895
C -0.5562 1.9411 2.7252
H 1.2298 -1.2593 0.5992

## CC(=O)O[C@@H]1CCN(C)C1, C7H13NO2

Frequencies (harmonic, cm-1): 39, 52, 79, 113, 166, 216, 264, 315, 329, 371, 417, 484, 568, 609, 643, 684, 818, 886, 923, 924, 966, 1008, 1018, 1052, 1072, 1076, 1102, 1121, 1154, 1188, 1218, 1237, 1279, 1283, 1291, 1322, 1336, 1363, 1382, 1404, 1418, 1457, 1481, 1484, 1488, 1498, 1503, 1510, 1523, 1794, 2924, 2935, 2940, 3066, 3077, 3080, 3096, 3110, 3122, 3124, 3140, 3140, 3181
Zero-point energy: 525.5 kJ/mol
Entropy at 298.15 K (vibrations below 60 cm^-1 counted as 60): 424.1 J/(mol K)
Rotational constants (GHz): 2.778, 0.769, 0.691

23
C7H13NO2
C 0.5542 -0.0165 -0.9080
H -0.5213 -1.8902 -0.5519
H -3.9582 -0.1000 1.0072
H 2.6561 -0.3862 1.5717
H 0.1058 -1.2345 2.1079
N 1.9055 -0.0500 -0.3646
H 1.1490 -2.2189 1.0702
C -2.4015 -0.1616 -0.4481
H 2.2454 2.0400 -0.4583
O -1.4475 -0.3721 0.4755
C 0.6710 -1.2476 1.1797
H 1.3302 0.7952 1.4955
H -3.3389 1.4740 0.5327
H 0.5427 -0.2887 -1.9605
C 1.7172 -0.1481 1.0745
C -3.6082 0.4870 0.1613
O -2.2786 -0.4578 -1.6098
H 3.6942 1.0179 -0.3325
C 2.7001 1.0868 -0.7711
H -4.3869 0.5734 -0.5876
H 2.8029 1.0971 -1.8550
C -0.2395 -0.9848 -0.0218
H 0.1064 0.9858 -0.8071